Proton affinities of O=CCNC(=O)CF, computed (gas phase, 298.15 K, from a machine-learned potential, ±1.9 kJ/mol)

ion formed: atom; proton affinity (kJ/mol)
O=CCNC(=[OH+])CF: O; 859.1